Vibrations of CCOc1cc(Oc2ccccc2NS(=O)(=O)c2ccco2)cs1, C16H15NO5S2 (calculated, isolated molecules, harmonic)

Harmonic vibrations (cm^-1): 16, 29, 41, 48, 54, 70, 94, 109, 123, 134, 138, 169, 187, 205, 249, 262, 270, 282, 292, 330, 350, 354, 368, 399, 426, 463, 474, 514, 529, 553, 566, 582, 605, 608, 616, 626, 641, 648, 670, 700, 757, 772, 777, 787, 802, 818, 836, 838, 850, 881, 893, 895, 898, 912, 928, 946, 966, 993, 1000, 1024, 1056, 1078, 1095, 1115, 1142, 1156, 1161, 1173, 1188, 1198, 1209, 1215, 1232, 1254, 1259, 1283, 1310, 1311, 1318, 1395, 1404, 1410, 1424, 1436, 1456, 1493, 1498, 1507, 1510, 1524, 1537, 1540, 1600, 1608, 1639, 1652, 3024, 3052, 3070, 3133, 3140, 3191, 3202, 3213, 3235, 3249, 3259, 3266, 3278, 3291, 3559
Zero-point energy: 182.9 kcal/mol
Entropy at 298.15 K (vibrations below 60 cm^-1 counted as 60): 641.6 J/(mol K)
Rotational constants (GHz): 0.277, 0.192, 0.166